## Deprotonation enthalpies (computed, isolated molecules, 298.15 K, machine-learned potential, ±0.02 eV)

### CP(C)C1(CN2CC(NN)C2(CCO)C(O)=NO)CCCC1

ion formed	atom	deprotonation enthalpy (eV)
CP(C)C1(CN2CC(NN)C2(CCO)C([O-])=NO)CCCC1	O	14.255
CP(C)C1(CN2CC(NN)C2(CC[O-])C(O)=NO)CCCC1	O	15.697

### CP(C)C1(Cl)CCNC1

ion formed	atom	deprotonation enthalpy (eV)
CP(C)C1(Cl)CC[N-]C1	N	16.482

### CP(C)C1(N)CC(F)CCCC1C(F)F

ion formed	atom	deprotonation enthalpy (eV)
CP(C)C1([NH-])CC(F)CCCC1C(F)F	N	16.049

### CP(C)C1(N)CCC2(C)CCCCC2O1

ion formed	atom	deprotonation enthalpy (eV)
CP(C)C1([NH-])CCC2(C)CCCCC2O1	N	16.197

### CP(C)C1(NN)CCCOC1

ion formed	atom	deprotonation enthalpy (eV)
CP(C)C1([N-]N)CCCOC1	N	16.479
CP(C)C1(N[NH-])CCCOC1	N	16.767

### CP(C)C1(S)CC1[N+](=O)[O-]

ion formed	atom	deprotonation enthalpy (eV)
CP(C)C1([S-])CC1[N+](=O)[O-]	S	14.423
CP(C)C1(S)C[C-]1[N+](=O)[O-]	C	15.282